Distorted molecules, calculated positions (Å) and forces (eV/Å, ±0.009). Atoms in the order of the SMILES, hydrogens last

## C=C(N)/C=C\[N+](=O)[O-]

Energy above the relaxed shape: 1.001 eV

atom  x (Å)   y (Å)   z (Å)   Fx (eV/Å)  Fy (eV/Å)  Fz (eV/Å)
C1    -0.060  0.847   2.032   -0.249     0.081      9.723
C2    -0.005  0.556   0.825   0.443      0.590      -7.547
N3    0.127   1.596   -0.110  -0.308     -1.217     -1.964
C4    0.099   -0.828  0.402   -0.285     0.389      -3.446
C5    0.143   -1.481  -0.817  -0.314     1.045      4.080
N6    -0.049  -0.941  -2.050  0.905      0.032      -5.544
O7    -0.752  0.039   -2.305  0.218      -0.309     0.767
O8    0.549   -1.585  -3.005  -1.251     1.245      2.256
H9    -0.076  1.850   2.504   -0.094     -0.669     -0.853
H10   -0.038  0.016   2.815   -0.027     1.196      -1.157
H11   -0.321  1.413   -1.029  0.504      0.338      1.129
H12   0.015   2.532   0.214   -0.195     0.163      0.338
H13   0.227   -1.416  1.222   0.315      -1.970     1.948
H14   0.283   -2.520  -0.906  0.340      -0.913     0.271

## C#CC[C@@H](O)/C=C\C(=O)C(C)(C)C

Energy above the relaxed shape: 0.588 eV

atom  x (Å)   y (Å)   z (Å)   Fx (eV/Å)  Fy (eV/Å)  Fz (eV/Å)
C1    2.730   3.605   1.434   1.364      -3.466     -2.403
C2    3.112   2.638   0.759   -1.138     3.024      2.295
C3    3.487   1.481   -0.003  1.675      0.503      -1.836
C4    2.325   0.658   -0.413  -1.971     -0.651     -0.722
O5    2.805   -0.407  -1.207  -0.141     -0.430     -0.147
C6    1.556   0.141   0.794   -0.597     -0.186     -0.800
C7    0.341   -0.456  0.770   0.601      0.277      0.679
C8    -0.459  -0.702  -0.424  1.350      -0.331     -2.433
O9    0.114   -0.741  -1.555  -1.494     0.066      2.148
C10   -1.960  -0.945  -0.283  1.196      -0.033     1.545
C11   -2.549  -1.049  -1.633  -3.272     -1.039     0.240
C12   -2.535  0.256   0.517   -0.316     -0.322     -0.465
C13   -2.152  -2.290  0.519   1.057      2.999      0.719
H14   2.468   4.423   2.009   -0.360     1.000      0.665
H15   4.212   0.858   0.510   0.045      -0.095     0.338
H16   4.027   1.806   -0.952  -0.663     -0.304     1.081
H17   1.608   1.247   -1.040  0.521      -0.109     0.542
H18   2.005   -0.847  -1.570  0.497      0.463      0.335
H19   2.025   0.281   1.743   0.219      0.016      0.556
H20   -0.085  -0.754  1.723   0.025      0.056      -0.109
H21   -2.433  -0.175  -2.212  0.202      1.034      -0.593
H22   -3.690  -1.229  -1.496  1.693      0.357      -0.322
H23   -2.196  -1.883  -2.207  0.410      -0.410     -0.160
H24   -2.357  1.181   -0.066  -0.101     -0.342     0.539
H25   -2.115  0.327   1.531   -0.035     0.098      -0.465
H26   -3.621  0.106   0.618   0.305      0.158      -0.044
H27   -1.735  -2.177  1.537   0.070      -0.310     -0.586
H28   -1.707  -3.054  -0.032  0.634      -1.501     -0.590
H29   -3.177  -2.415  0.651   -1.774     -0.520     -0.006

## N#CCCC(=O)/N=C/C(F)F

Energy above the relaxed shape: 0.645 eV

atom  x (Å)   y (Å)   z (Å)   Fx (eV/Å)  Fy (eV/Å)  Fz (eV/Å)
N1    -3.549  -0.740  3.059   -1.174     -1.124     1.250
C2    -2.845  -0.125  2.408   1.289      1.486      -1.858
C3    -1.969  0.658   1.498   -0.819     1.604      1.788
C4    -1.120  -0.241  0.659   -0.885     0.633      -0.330
C5    -0.242  0.598   -0.183  1.443      0.598      -1.578
O6    -0.157  1.809   -0.252  -0.530     -0.789     0.630
N7    0.499   -0.205  -1.087  2.467      -0.602     -1.146
C8    1.793   -0.044  -1.178  -2.316     2.163      3.568
C9    2.713   -0.746  -2.096  -1.569     -2.107     1.293
F10   3.606   -1.479  -1.363  -0.434     -0.168     -0.024
F11   3.398   0.124   -2.733  1.691      2.234      -1.952
H12   -2.604  1.376   0.868   0.939      -1.186     0.880
H13   -1.345  1.305   2.180   -0.550     -0.523     -0.854
H14   -1.806  -0.787  0.023   0.193      -0.330     -0.421
H15   -0.527  -0.969  1.180   0.212      -0.235     0.494
H16   2.244   0.717   -0.412  -0.238     -1.310     -1.569
H17   2.133   -1.382  -2.759  0.280      -0.343     -0.169

## C=C[C@@H](Br)N/C=C\[S@](C)=O

Energy above the relaxed shape: 0.537 eV

atom  x (Å)   y (Å)   z (Å)   Fx (eV/Å)  Fy (eV/Å)  Fz (eV/Å)
C1    0.475   1.917   -2.177  -0.005     0.012      -0.010
C2    -0.295  2.526   -1.277  0.014      -0.024     0.000
C3    -0.757  1.906   -0.006  -0.009     -0.007     -0.016
Br4   -2.792  2.121   0.007   0.012      -0.001     -0.002
N5    -0.364  0.578   0.171   -0.016     0.022      0.080
C6    -0.535  -0.024  1.393   0.024      0.040      -0.058
C7    -0.477  -1.344  1.637   0.055      -0.017     0.014
S8    -0.303  -2.569  0.383   0.031      -0.138     -0.150
C9    1.470   -2.824  0.550   0.849      -2.413     -2.406
O10   -0.495  -1.910  -0.944  -0.015     0.014      0.045
H11   0.830   0.904   -2.047  0.002      0.004      0.003
H12   0.769   2.433   -3.078  -0.005     -0.009     0.010
H13   -0.636  3.538   -1.437  -0.007     0.013      -0.006
H14   -0.500  2.504   0.862   0.002      0.002      0.010
H15   -0.444  -0.060  -0.617  0.004      -0.025     -0.031
H16   -0.722  0.655   2.216   -0.012     0.001      0.010
H17   -0.630  -1.723  2.637   0.000      -0.002     -0.007
H18   1.681   -3.179  1.556   0.058      -0.149     -0.069
H19   1.969   -1.876  0.358   0.074      -0.099     -0.140
H20   1.815   -3.721  -0.333  -1.059     2.779      2.723

## OCC[C@@H]1CCC=C[C@H]1CCl

Energy above the relaxed shape: 11.002 eV

atom  x (Å)   y (Å)   z (Å)   Fx (eV/Å)  Fy (eV/Å)  Fz (eV/Å)
O1    1.952   0.419   2.113   1.472      9.364      5.990
C2    2.383   1.046   1.043   -5.929     6.003      1.760
C3    1.215   1.225   0.190   5.506      -6.867     -7.777
C4    0.529   -0.228  -0.054  4.560      2.282      -6.597
C5    0.175   -0.253  -1.744  -4.341     -6.470     5.880
C6    -0.949  0.545   -1.816  -3.860     8.190      -6.041
C7    -1.951  0.857   -0.758  -4.182     -1.640     -3.326
C8    -1.899  0.032   0.245   0.132      0.502      4.193
C9    -0.540  -0.561  0.728   -6.076     -0.857     -2.009
C10   -0.919  -1.910  1.026   13.651     -2.162     -12.219
Cl11  0.449   -2.835  1.747   0.445      -0.099     0.735
H12   1.770   -0.392  2.108   -1.838     -10.129    -0.917
H13   2.847   2.014   1.167   -0.035     0.472      1.264
H14   3.040   0.570   0.642   7.513      -5.771     -5.324
H15   1.698   1.498   -0.986  -1.534     -0.280     3.179
H16   0.532   1.835   0.395   -5.286     5.344      2.112
H17   1.158   -1.045  -0.310  1.734      -0.539     1.567
H18   -0.510  -1.526  -1.840  2.179      2.817      0.285
H19   0.961   -0.410  -2.356  2.326      0.505      -1.974
H20   -0.596  1.658   -1.901  0.135      -1.170     -0.625
H21   -1.654  0.544   -2.873  2.102      -0.440     2.557
H22   -3.153  1.211   -1.191  4.056      -0.472     1.525
H23   -2.596  0.138   1.100   0.000      -0.417     -0.724
H24   -0.532  -0.182  1.616   0.907      3.044      5.381
H25   -1.003  -2.527  0.059   -0.466     1.050      1.273
H26   -1.592  -2.053  1.525   -13.171    -2.262     9.828

## C=C(C)C(=O)CC(=O)C(C)(C)C

Energy above the relaxed shape: 1.135 eV

atom  x (Å)   y (Å)   z (Å)   Fx (eV/Å)  Fy (eV/Å)  Fz (eV/Å)
C1    1.385   -1.950  -2.016  -0.925     -1.835     -0.089
C2    0.973   -2.422  -0.811  -1.062     0.896      -2.259
C3    0.423   -3.777  -0.669  -1.378     0.053      1.822
C4    0.759   -1.535  0.343   3.448      1.465      -3.275
O5    0.443   -1.960  1.380   -1.933     -1.448     3.931
C6    1.280   -0.097  0.229   1.424      1.861      0.573
C7    0.294   0.814   -0.472  -1.792     1.583      -0.667
O8    0.243   0.955   -1.690  0.570      -0.600     1.057
C9    -0.705  1.680   0.395   1.917      -1.685     1.452
C10   -1.390  0.773   1.451   -0.229     -0.567     -2.437
C11   -1.711  2.366   -0.420  0.426      0.825      -2.875
C12   0.155   2.741   1.129   -0.282     -1.458     1.458
H13   1.320   -2.632  -2.907  0.338      0.762      1.023
H14   1.580   -0.930  -2.192  0.458      0.849      -0.138
H15   -0.626  -3.810  -0.231  0.970      0.356      -1.094
H16   0.933   -4.198  0.151   0.900      -1.000     0.985
H17   0.553   -4.400  -1.508  -0.085     -0.511     -1.026
H18   1.467   0.292   1.312   -0.332     -0.815     -1.979
H19   2.250   0.063   -0.394  -1.546     -0.850     1.216
H20   -1.983  -0.019  0.933   0.315      0.547      0.296
H21   -0.684  0.264   2.044   0.736      -0.424     0.998
H22   -2.069  1.357   2.008   -0.634     0.621      0.892
H23   -2.276  1.662   -1.052  -0.038     0.283      0.452
H24   -1.155  3.020   -1.171  -0.876     -0.554     0.899
H25   -2.353  2.984   0.184   -0.333     0.128      0.156
H26   -0.597  3.319   1.691   0.663      0.078      0.093
H27   0.912   2.256   1.850   -1.188     0.914      -1.059
H28   0.648   3.368   0.422   0.466      0.528      -0.401

## COc1ccc(CC(=O)CS)cc1

Energy above the relaxed shape: 0.423 eV

atom  x (Å)   y (Å)   z (Å)   Fx (eV/Å)  Fy (eV/Å)  Fz (eV/Å)
C1    -2.757  1.820   -2.862  0.927      0.616      0.400
O2    -1.916  0.681   -2.921  -0.246     0.385      -0.024
C3    -1.390  0.261   -1.751  0.584      -0.428     0.698
C4    -1.566  0.884   -0.495  0.260      -0.475     -0.986
C5    -0.911  0.362   0.636   -0.577     0.038      -1.055
C6    -0.128  -0.767  0.586   -0.793     0.069      -3.208
C7    0.547   -1.292  1.737   1.854      -2.080     1.346
C8    2.089   -1.221  1.553   0.001      0.309      0.402
O9    2.786   -2.205  1.388   -0.490     0.717      0.025
C10   2.701   0.213   1.638   -0.278     -2.255     0.825
S11   2.897   0.616   3.413   -0.412     0.576      -0.488
C12   0.032   -1.374  -0.703  0.866      -1.101     -0.300
C13   -0.571  -0.896  -1.867  -0.416     1.413      2.571
H14   -3.581  1.645   -2.196  -0.641     -0.167     0.141
H15   -2.224  2.716   -2.476  -0.056     -0.521     -0.247
H16   -3.068  2.023   -3.868  -0.277     -0.039     -0.325
H17   -2.182  1.772   -0.425  0.101      -0.118     0.172
H18   -1.076  0.837   1.563   -0.096     0.516      0.957
H19   0.277   -0.737  2.612   -0.046     0.371      0.609
H20   0.325   -2.368  1.938   0.066      0.764      -0.251
H21   3.632   0.178   1.106   0.381      0.419      -0.167
H22   1.978   0.886   1.257   -0.384     0.915      -0.463
H23   3.740   -0.349  3.703   0.417      -0.529     0.063
H24   0.707   -2.284  -0.822  -0.955     1.262      0.400
H25   -0.422  -1.313  -2.814  0.204      -0.656     -1.095

## C=C(C)CCC(F)(F)F

Energy above the relaxed shape: 3.555 eV

atom  x (Å)   y (Å)   z (Å)   Fx (eV/Å)  Fy (eV/Å)  Fz (eV/Å)
C1    0.368   -2.004  -0.879  -4.149     12.721     4.678
C2    0.924   -0.623  -0.500  -1.961     -5.508     -0.159
C3    2.414   -0.479  -0.600  -4.011     7.933      0.477
C4    0.126   0.549   0.125   1.550      -3.451     1.616
C5    -1.309  0.167   0.517   0.347      2.063      -6.702
C6    -1.978  1.321   1.078   -1.645     3.045      1.575
F7    -3.361  1.114   1.285   2.959      0.753      -0.364
F8    -1.826  2.488   0.229   -0.648     -2.738     2.223
F9    -1.404  1.666   2.333   -1.465     -0.436     -2.503
H10   0.961   -2.651  -1.191  4.799      -5.893     -2.773
H11   -0.725  -1.978  -0.795  0.647      -1.008     -0.378
H12   2.464   0.444   -1.331  0.310      -1.222     1.085
H13   2.712   -1.174  -1.162  3.214      -5.775     -3.572
H14   2.970   -0.114  0.223   0.447      -0.396     1.090
H15   0.726   0.735   1.037   -0.372     0.410      -0.299
H16   0.232   1.353   -0.534  -0.322     1.430      -0.753
H17   -1.428  -0.722  0.999   -0.212     -2.102     1.698
H18   -1.776  0.031   -0.626  0.510      0.172      3.063